**Effects of one substituent (computed, gas phase)**

**Length of the C-C bond**

substituent: molecule, length of the C-C bond (Å)
- trifluoromethyl: [N-]=[N+]=NC(=O)CC(=O)OCC(F)(F)F, 1.503
- carboxy: [N-]=[N+]=NC(=O)CC(=O)OCC(=O)O, 1.503
- formyl: [N-]=[N+]=NC(=O)CC(=O)OCC=O, 1.503
- acetyl: CC(=O)COC(=O)CC(=O)N=[N+]=[N-], 1.503
- amino: [N-]=[N+]=NC(=O)CC(=O)OCN, 1.507
- H: COC(=O)CC(=O)N=[N+]=[N-], 1.511
- benzyl: [N-]=[N+]=NC(=O)CC(=O)OCCc1ccccc1, 1.512

**Length of the C=O bond**

substituent: molecule, length of the C=O bond (Å)
- fluoro: COCC(=O)OCF, 1.195
- trifluoromethyl: COCC(=O)OCC(F)(F)F, 1.196
- cyano: COCC(=O)OCC#N, 1.197
- carboxy: COCC(=O)OCC(=O)O, 1.198
- bromo: COCC(=O)OCBr, 1.199
- acetyl: COCC(=O)OCC(C)=O, 1.199
- carbamoyl: COCC(=O)OCC(N)=O, 1.201
- isopropyl: COCC(=O)OCC(C)C, 1.202
- cyclopropyl: COCC(=O)OCC1CC1, 1.202
- methoxycarbonyl: COCC(=O)OCC(=O)OC, 1.202
- acetamido: COCC(=O)OCNC(C)=O, 1.205
- hydroxy: COCC(=O)OCO, 1.206

**Length of the N:O bond**

substituent: molecule, length of the N:O bond (Å)
- methylsulfonyl: CS(=O)(=O)c1cc(CF)on1, 1.383
- cyano: N#Cc1cc(CF)on1, 1.383
- methoxymethyl: COCc1cc(CF)on1, 1.389
- 2-thienyl: FCc1cc(-c2cccs2)no1, 1.396
- fluoro: FCc1cc(F)no1, 1.396
- H: FCc1ccno1, 1.398
- aminomethyl: NCc1cc(CF)on1, 1.399